# Proton affinities, computed (gas phase, 298.15 K, ±0.02 eV)

## CCC1CC(Br)CCC1=O

ion formed,atom,proton affinity (eV)
CCC1CC(Br)CCC1=[OH+],O,8.709

## CCC1CC(C(=O)O)CCC1=O

ion formed,atom,proton affinity (eV)
CCC1CC(C(O)=[OH+])CCC1=O,O,8.272
CCC1CC(C(=O)[OH2+])CCC1=O,O,7.676

## CCC1CC(C(C)C)CCC1=O

ion formed,atom,proton affinity (eV)
CCC1CC(C(C)C)CCC1=[OH+],O,8.906

## CCC1CC(C(F)(F)F)CCC1=O

ion formed,atom,proton affinity (eV)
CCC1CC(C(F)(F)F)CCC1=[OH+],O,8.579